Bond dissociation enthalpies (calculated, isolated molecules, 298.15 K, from a machine-learned potential, ±0.5 kcal/mol)

2-(4-cyanophenyl)furan (N#Cc1ccc(-c2ccco2)cc1)

bond,radicals formed,bond dissociation enthalpy (kcal/mol)
C-C,[C]#N + [c]1ccc(-c2ccco2)cc1,134.4
C-C,N#Cc1cc[c]cc1 + [c]1ccco1,128.4
C-H,N#Cc1[c]cc(-c2ccco2)cc1 + hydrogen atom ([H]),114.5
C-H,N#Cc1c[c]c(-c2ccco2)cc1 + hydrogen atom ([H]),114.5
C-H,N#Cc1ccc(-c2[c]cco2)cc1 + hydrogen atom ([H]),119.8
C-H,N#Cc1ccc(-c2c[c]co2)cc1 + hydrogen atom ([H]),120.3
C-H,N#Cc1ccc(-c2cc[c]o2)cc1 + hydrogen atom ([H]),120.2

N#Cc1ccc(-c2cccs2)o1

bond,radicals formed,bond dissociation enthalpy (kcal/mol)
C-C,[C]#N + [c]1ccc(-c2cccs2)o1,139.2
C-C,N#Cc1cc[c]o1 + [c]1cccs1,132.9
C-H,N#Cc1[c]cc(-c2cccs2)o1 + hydrogen atom ([H]),121.1
C-H,N#Cc1c[c]c(-c2cccs2)o1 + hydrogen atom ([H]),120.8
C-H,N#Cc1ccc(-c2[c]ccs2)o1 + hydrogen atom ([H]),116.3
C-H,N#Cc1ccc(-c2c[c]cs2)o1 + hydrogen atom ([H]),116.0
C-H,N#Cc1ccc(-c2cc[c]s2)o1 + hydrogen atom ([H]),118.2

N#Cc1ccc(Br)o1

bond,radicals formed,bond dissociation enthalpy (kcal/mol)
C-C,[C]#N + Brc1cc[c]o1,138.3
C-Br,N#Cc1cc[c]o1 + bromine atom ([Br]),85.7
C-H,N#Cc1[c]cc(Br)o1 + hydrogen atom ([H]),121.0
C-H,N#Cc1c[c]c(Br)o1 + hydrogen atom ([H]),121.8

N#Cc1ccc(C(=O)O)o1

bond,radicals formed,bond dissociation enthalpy (kcal/mol)
C-C,[C]#N + O=C(O)c1cc[c]o1,136.8
C-C,N#Cc1cc[c]o1 + O=[C]O,111.6
C-O,N#Cc1ccc([C]=O)o1 + hydroxyl radical ([OH]),109.5
C-H,N#Cc1[c]cc(C(=O)O)o1 + hydrogen atom ([H]),121.5
C-H,N#Cc1c[c]c(C(=O)O)o1 + hydrogen atom ([H]),121.8
O-H,N#Cc1ccc(C([O])=O)o1 + hydrogen atom ([H]),111.7